Computed proton affinities (gas phase, 298.15 K, from a machine-learned potential, ±0.6 kcal/mol):

**COc1cc(C(N)=O)cc(O)c1CC(O)NN**

ion formed	atom	proton affinity (kcal/mol)
COc1cc(C(N)=O)cc(O)c1CC(O)N[NH3+]	N	224.1
COc1cc(C(N)=O)cc(O)c1CC(O)[NH2+]N	N	222.8
COc1cc(C(N)=[OH+])cc(O)c1CC(O)NN	O	217.0

**COc1cc(C(N)c2cnno2)nc(S(C)(=O)=O)c1**

ion formed	atom	proton affinity (kcal/mol)
COc1cc(C(N)c2cnno2)[nH+]c(S(C)(=O)=O)c1	N	224.4
COc1cc(C([NH3+])c2cnno2)nc(S(C)(=O)=O)c1	N	217.9
COc1cc(C(N)c2c[nH+]no2)nc(S(C)(=O)=O)c1	N	206.9
COc1cc(C(N)c2cnno2)nc(S(C)(=O)=[OH+])c1	O	202.8
COc1cc(C(N)c2cn[nH+]o2)nc(S(C)(=O)=O)c1	N	197.2
C[OH+]c1cc(C(N)c2cnno2)nc(S(C)(=O)=O)c1	O	173.4

**COc1cc(C)c(O)[nH]1**

ion formed	atom	proton affinity (kcal/mol)
C[OH+]c1cc(C)c(O)[nH]1	O	186.1

**COc1cc(C)c2cc(P(C)C)cnc2c1**

ion formed	atom	proton affinity (kcal/mol)
COc1cc(C)c2cc(P(C)C)c[nH+]c2c1	N	235.2
COc1cc(C)c2cc([PH+](C)C)cnc2c1	P	231.6
C[OH+]c1cc(C)c2cc(P(C)C)cnc2c1	O	189.5

**COc1cc(C)cc(CCO)n1**

ion formed	atom	proton affinity (kcal/mol)
COc1cc(C)cc(CCO)[nH+]1	N	234.5
C[OH+]c1cc(C)cc(CCO)n1	O	189.7

**COc1cc(C=C(C#N)C2CCNC2)no1**

ion formed	atom	proton affinity (kcal/mol)
COc1cc(C=C(C#N)C2CC[NH2+]C2)no1	N	228.5
COc1cc(C=C(C#[NH+])C2CCNC2)no1	N	194.1
C[OH+]c1cc(C=C(C#N)C2CCNC2)no1	O	169.4

**COc1cc(C=NO)cnn1**

ion formed	atom	proton affinity (kcal/mol)
COc1cc(C=NO)c[nH+]n1	N	224.6
COc1cc(C=NO)cn[nH+]1	N	223.4
C[OH+]c1cc(C=NO)cnn1	O	180.0
COc1cc(C=N[OH2+])cnn1	O	171.8

**COc1cc(CCO)nc(Cl)n1**

ion formed	atom	proton affinity (kcal/mol)
COc1cc(CCO)[nH+]c(Cl)n1	N	226.3
COc1cc(CCO)nc(Cl)[nH+]1	N	215.1
C[OH+]c1cc(CCO)nc(Cl)n1	O	177.3

**COc1cc(CN)cc(Br)c1C=NO**

ion formed	atom	proton affinity (kcal/mol)
COc1cc(CN)cc(Br)c1C=[NH+]O	N	225.4
COc1cc(C[NH3+])cc(Br)c1C=NO	N	218.0

**COc1cc(CNc2nnc[nH]2)cc(N)c1C(C)C**

ion formed	atom	proton affinity (kcal/mol)
COc1cc(CNc2[nH]cn[nH+]2)cc(N)c1C(C)C	N	238.5
COc1cc(CNc2n[nH+]c[nH]2)cc(N)c1C(C)C	N	236.5
COc1cc(CNc2nnc[nH]2)cc([NH3+])c1C(C)C	N	220.5
COc1cc(C[NH2+]c2nnc[nH]2)cc(N)c1C(C)C	N	212.6
C[OH+]c1cc(CNc2nnc[nH]2)cc(N)c1C(C)C	O	200.5

**COc1cc(Cl)c(Cc2ccc3nnn(CCO)c3c2)c(NN)n1**

ion formed	atom	proton affinity (kcal/mol)
COc1cc(Cl)c(Cc2ccc3nnn(CCO)c3c2)c(NN)[nH+]1	N	233.6
COc1cc(Cl)c(Cc2ccc3[nH+]nn(CCO)c3c2)c(NN)n1	N	225.7
COc1cc(Cl)c(Cc2ccc3nnn(CCO)c3c2)c(N[NH3+])n1	N	225.6
COc1cc(Cl)c(Cc2ccc3nnn(CCO)c3c2)c([NH2+]N)n1	N	220.4
COc1cc(Cl)c(Cc2ccc3n[nH+]n(CCO)c3c2)c(NN)n1	N	219.3
C[OH+]c1cc(Cl)c(Cc2ccc3nnn(CCO)c3c2)c(NN)n1	O	191.3

**COc1cc(Cl)ccc1C**

ion formed	atom	proton affinity (kcal/mol)
C[OH+]c1cc(Cl)ccc1C	O	184.7